# Conformers (computed, isolated molecules, atoms numbered as in the SMILES, hydrogens last, from a machine-learned potential, ±0.4 kJ/mol)

## CC(=O)C/C=C(\C(C)C)C1CC1

conformer  shape                                                                     relative energy (kJ/mol)
1          C1-C2-C4-C5 69°; C2-C4-C5-C6 78°; C5-C6-C7-C8 -108°; C5-C6-C10-C11 -16°   0.00
2          C1-C2-C4-C5 65°; C2-C4-C5-C6 77°; C5-C6-C7-C8 129°; C5-C6-C10-C11 -16°    0.06
3          C1-C2-C4-C5 71°; C2-C4-C5-C6 77°; C5-C6-C7-C8 118°; C5-C6-C10-C11 90°     0.79
4          C1-C2-C4-C5 -169°; C2-C4-C5-C6 139°; C5-C6-C7-C8 142°; C5-C6-C10-C11 95°  3.51

## C=CCCNC(=O)[C@@H](N)C(N)=O

conformer  shape                                                                                                                                                                                     relative energy (kJ/mol)
1          C1-C2-C3-C4 112°; C2-C3-C4-N5 -60°; C3-C4-N5-C6 95°; C4-N5-C6-O7 11°; N5-C6-C8-N9 -4°; hydrogen bond N5-H···N9 2.10 Å; hydrogen bond N9-H···O12 2.06 Å; hydrogen bond N11-H···O7 1.99 Å   0.00
2          C1-C2-C3-C4 -116°; C2-C3-C4-N5 -176°; C3-C4-N5-C6 83°; C4-N5-C6-O7 2°; N5-C6-C8-N9 -3°; hydrogen bond N5-H···N9 2.11 Å; hydrogen bond N9-H···O12 2.06 Å; hydrogen bond N11-H···O7 2.00 Å  2.53
3          C1-C2-C3-C4 113°; C2-C3-C4-N5 -60°; C3-C4-N5-C6 -75°; C4-N5-C6-O7 -7°; N5-C6-C8-N9 -171°; hydrogen bond N5-H···O12 1.99 Å; hydrogen bond N9-H···O7 2.05 Å                                 2.58
4          C1-C2-C3-C4 117°; C2-C3-C4-N5 61°; C3-C4-N5-C6 84°; C4-N5-C6-O7 2°; N5-C6-C8-N9 -4°; hydrogen bond N5-H···N9 2.11 Å; hydrogen bond N9-H···O12 2.06 Å; hydrogen bond N11-H···O7 2.00 Å     2.67

## O=C(O)[C@@H](Cc1ccccc1)Cc1cccs1

conformer  shape                                                                                     relative energy (kJ/mol)
1          O1-C2-O3-H18 0°; O1-C2-C4-C5 -61°; C2-C4-C5-C6 -61°; C4-C5-C6-C7 96°; C2-C4-C12-C13 60°   0.00
2          O1-C2-O3-H18 0°; O1-C2-C4-C5 -40°; C2-C4-C5-C6 -67°; C4-C5-C6-C7 95°; C2-C4-C12-C13 177°  0.08
3          O1-C2-O3-H18 0°; O1-C2-C4-C5 -120°; C2-C4-C5-C6 64°; C4-C5-C6-C7 97°; C2-C4-C12-C13 174°  1.28
4          O1-C2-O3-H18 0°; O1-C2-C4-C5 -62°; C2-C4-C5-C6 -60°; C4-C5-C6-C7 -82°; C2-C4-C12-C13 65°  2.66
5          O1-C2-O3-H18 0°; O1-C2-C4-C5 103°; C2-C4-C5-C6 -171°; C4-C5-C6-C7 71°; C2-C4-C12-C13 61°  4.83

## O=C1OC[C@@H](F)[C@@H]1OC(F)(F)F

conformer  shape                                 relative energy (kJ/mol)
1          C5-C7-O8-C9 100°; C7-O8-C9-F10 -58°   0.00
2          C5-C7-O8-C9 137°; C7-O8-C9-F10 57°    1.04
3          C5-C7-O8-C9 173°; C7-O8-C9-F10 -46°   3.79
4          C5-C7-O8-C9 168°; C7-O8-C9-F10 -141°  7.87
5          C5-C7-O8-C9 -45°; C7-O8-C9-F10 -40°   8.31

## C=C[C@@H](N/C=C/C=O)N(C)C

conformer  shape                                                                                          relative energy (kJ/mol)
1          C1-C2-C3-N4 18°; C2-C3-N4-C5 -135°; C3-N4-C5-C6 -1°; C5-C6-C7-O8 180°; C2-C3-N9-C10 169°       0.00
2          C1-C2-C3-N4 110°; C2-C3-N4-C5 -83°; C3-N4-C5-C6 162°; C5-C6-C7-O8 -180°; C2-C3-N9-C10 52°      3.12
3          C1-C2-C3-N4 -147°; C2-C3-N4-C5 -151°; C3-N4-C5-C6 -165°; C5-C6-C7-O8 -179°; C2-C3-N9-C10 161°  3.24
4          C1-C2-C3-N4 16°; C2-C3-N4-C5 -146°; C3-N4-C5-C6 -169°; C5-C6-C7-O8 -1°; C2-C3-N9-C10 168°      3.41
5          C1-C2-C3-N4 -145°; C2-C3-N4-C5 -134°; C3-N4-C5-C6 -4°; C5-C6-C7-O8 180°; C2-C3-N9-C10 161°     4.02

## C=C[C@@H](N/C=C\C=O)N(C)C

conformer  shape                                                                                                                        relative energy (kJ/mol)
1          C1-C2-C3-N4 10°; C2-C3-N4-C5 -137°; C3-N4-C5-C6 -173°; C5-C6-C7-O8 0°; C2-C3-N9-C10 -66°; hydrogen bond N4-H···O8 1.88 Å     0.00
2          C1-C2-C3-N4 -149°; C2-C3-N4-C5 -141°; C3-N4-C5-C6 -170°; C5-C6-C7-O8 -1°; C2-C3-N9-C10 -72°; hydrogen bond N4-H···O8 1.89 Å  5.64
3          C1-C2-C3-N4 132°; C2-C3-N4-C5 178°; C3-N4-C5-C6 176°; C5-C6-C7-O8 0°; C2-C3-N9-C10 73°; hydrogen bond N4-H···O8 1.91 Å       7.33
4          C1-C2-C3-N4 114°; C2-C3-N4-C5 -116°; C3-N4-C5-C6 179°; C5-C6-C7-O8 1°; C2-C3-N9-C10 56°; hydrogen bond N4-H···O8 1.91 Å      8.86
5          C1-C2-C3-N4 119°; C2-C3-N4-C5 -57°; C3-N4-C5-C6 -175°; C5-C6-C7-O8 0°; C2-C3-N9-C10 -62°; hydrogen bond N4-H···O8 1.86 Å     16.64